## Bond dissociation enthalpy by substituent, computed (isolated molecules, 298.15 K, machine-learned potential, ±2 kJ/mol)

substituent: molecule, product, bond dissociation enthalpy (kJ/mol)
acetyl: CC(=O)C=C=CCCC(=O)O, [CH]=C=CC(C)=O + [CH2]CC(=O)O, 332
4-nitrophenyl: O=C(O)CCC=C=Cc1ccc([N+](=O)[O-])cc1, [CH2]CC(=O)O + [CH]=C=Cc1ccc([N+](=O)[O-])cc1, 311
hydroxymethyl: O=C(O)CCC=C=CCO, [CH2]CC(=O)O + [CH]=C=CCO, 341
dihydroxyboryl: O=C(O)CCC=C=CB(O)O, [CH2]CC(=O)O + [CH]=C=CB(O)O, 339
H: C=C=CCCC(=O)O, [CH]=C=C + [CH2]CC(=O)O, 334
isopropenyl: C=C(C)C=C=CCCC(=O)O, [CH]=C=CC(=C)C + [CH2]CC(=O)O, 313

H: O=P(O)(O)c1ccccc1, O=P(O)(O)c1[c]cccc1 + [H], 474
formyl: O=Cc1ccc(P(=O)(O)O)cc1, O=Cc1c[c]c(P(=O)(O)O)cc1 + [H], 478
trifluoromethyl: O=P(O)(O)c1ccc(C(F)(F)F)cc1, O=P(O)(O)c1[c]cc(C(F)(F)F)cc1 + [H], 476
methoxy: COc1ccc(P(=O)(O)O)cc1, COc1c[c]c(P(=O)(O)O)cc1 + [H], 474
bromo: O=P(O)(O)c1ccc(Br)cc1, O=P(O)(O)c1[c]cc(Br)cc1 + [H], 479
fluoro: O=P(O)(O)c1ccc(F)cc1, O=P(O)(O)c1[c]cc(F)cc1 + [H], 480
nitro: O=[N+]([O-])c1ccc(P(=O)(O)O)cc1, O=[N+]([O-])c1c[c]c(P(=O)(O)O)cc1 + [H], 483
methyl: Cc1ccc(P(=O)(O)O)cc1, Cc1c[c]c(P(=O)(O)O)cc1 + [H], 477

carbamoyl: NC(=O)CCCCCC(N)=O, NC(=O)CC[CH]CCC(N)=O + [H], 410
benzyl: NC(=O)CCCCCCc1ccccc1, NC(=O)CC[CH]CCCc1ccccc1 + [H], 413
trifluoromethyl: NC(=O)CCCCCC(F)(F)F, NC(=O)CC[CH]CCC(F)(F)F + [H], 414
methylthio: CSCCCCCC(N)=O, CSCC[CH]CCC(N)=O + [H], 414
cyclopropyl: NC(=O)CCCCCC1CC1, NC(=O)CC[CH]CCC1CC1 + [H], 413
hydroxymethyl: NC(=O)CCCCCCO, NC(=O)CC[CH]CCCO + [H], 406
ethyl: CCCCCCCC(N)=O, CCCC[CH]CCC(N)=O + [H], 413
aminomethyl: NCCCCCCC(N)=O, NCCC[CH]CCC(N)=O + [H], 412
phenyl: NC(=O)CCCCCc1ccccc1, NC(=O)CC[CH]CCc1ccccc1 + [H], 416
amino: NCCCCCC(N)=O, NCC[CH]CCC(N)=O + [H], 404
methylsulfonyl: CS(=O)(=O)CCCCCC(N)=O, CS(=O)(=O)CC[CH]CCC(N)=O + [H], 413
H: CCCCCC(N)=O, CC[CH]CCC(N)=O + [H], 415
carboxy: NC(=O)CCCCCC(=O)O, NC(=O)CC[CH]CCC(=O)O + [H], 407
methoxy: COCCCCCC(N)=O, COCC[CH]CCC(N)=O + [H], 415
vinyl: C=CCCCCCC(N)=O, C=CCC[CH]CCC(N)=O + [H], 411
tert-butyl: CC(C)(C)CCCCCC(N)=O, CC(C)(C)CC[CH]CCC(N)=O + [H], 412
acetoxy: CC(=O)OCCCCCC(N)=O, CC(=O)OCC[CH]CCC(N)=O + [H], 407
fluoro: NC(=O)CCCCCF, NC(=O)CC[CH]CCF + [H], 415
mercapto: NC(=O)CCCCCS, NC(=O)CC[CH]CCS + [H], 412
nitro: NC(=O)CCCCC[N+](=O)[O-], NC(=O)CC[CH]CC[N+](=O)[O-] + [H], 415
bromo: NC(=O)CCCCCBr, NC(=O)CC[CH]CCBr + [H], 413
ethynyl: C#CCCCCCC(N)=O, C#CCC[CH]CCC(N)=O + [H], 417
cyano: N#CCCCCCC(N)=O, N#CCC[CH]CCC(N)=O + [H], 410
acetyl: CC(=O)CCCCCC(N)=O, CC(=O)CC[CH]CCC(N)=O + [H], 411
formyl: NC(=O)CCCCCC=O, NC(=O)CC[CH]CCC=O + [H], 411
isopropyl: CC(C)CCCCCC(N)=O, CC(C)CC[CH]CCC(N)=O + [H], 416
chloro: NC(=O)CCCCCCl, NC(=O)CC[CH]CCCl + [H], 416
acetamido: CC(=O)NCCCCCC(N)=O, CC(=O)NCC[CH]CCC(N)=O + [H], 411
dimethylamino: CN(C)CCCCCC(N)=O, CN(C)CC[CH]CCC(N)=O + [H], 409
hydroxy: NC(=O)CCCCCO, NC(=O)CC[CH]CCO + [H], 401
methyl: CCCCCCC(N)=O, CCC[CH]CCC(N)=O + [H], 413
methoxycarbonyl: COC(=O)CCCCCC(N)=O, COC(=O)CC[CH]CCC(N)=O + [H], 407